Geometry and vibrations, calculated (gas phase, Å, at the energy minimum)

CCOC(=O)OCc1ccc(N)cc1, C10H13NO3:

27
CCOC(=O)OCc1ccc(N)cc1 C10H13NO3
O 1.440 1.295 1.098
C 1.319 -2.699 2.321
H -1.382 -0.865 -2.960
H 2.079 1.560 -0.854
C -2.529 0.607 -1.898
H 1.003 -2.663 1.281
H 0.776 -0.165 -1.990
C -2.465 1.669 -0.993
H -1.214 2.890 0.235
N -3.743 0.246 -2.483
H 0.464 -2.492 2.962
C -0.131 0.358 -1.720
C 2.424 -1.701 2.573
H -3.373 2.189 -0.716
H 3.274 -1.875 1.917
H -4.553 0.465 -1.928
H 1.260 2.922 -0.056
H 2.754 -1.723 3.607
O 1.960 -0.352 2.384
H 1.678 -3.704 2.538
C -0.063 1.419 -0.819
O 2.241 -0.599 0.155
H -3.775 -0.700 -2.823
C 1.241 1.849 -0.225
C -1.346 -0.044 -2.257
C -1.247 2.065 -0.465
C 1.908 0.049 1.116

Vibrational wavenumbers, cm⁻¹: 23, 35, 64, 86, 109, 139, 186, 226, 246, 287, 313, 346, 370, 404, 417, 432, 489, 525, 605, 616, 652, 694, 738, 785, 807, 813, 830, 850, 862, 898, 930, 961, 977, 1005, 1030, 1036, 1099, 1121, 1145, 1151, 1199, 1210, 1252, 1290, 1304, 1315, 1343, 1352, 1362, 1399, 1415, 1436, 1475, 1495, 1497, 1504, 1517, 1562, 1635, 1657, 1675, 1788, 3051, 3086, 3090, 3128, 3135, 3150, 3155, 3169, 3174, 3185, 3201, 3571, 3674
Zero-point energy: 585 kJ/mol
Entropy at 298.15 K (vibrations below 60 cm^-1 counted as 60): 486.6 J/(mol K)
Rotational constants (GHz): 1.292, 0.348, 0.313

CCOC(=O)OCc1ccncc1, C9H11NO3:

24
CCOC(=O)OCc1ccncc1 C9H11NO3
C 2.270 0.816 -2.421
C -1.785 -1.062 0.644
H -0.888 -0.800 4.323
H -0.907 1.255 2.935
O 1.585 1.495 -1.349
H -2.090 1.257 -0.620
C -1.748 -2.153 1.506
H 3.441 -0.416 -1.107
O -0.269 0.281 -1.795
H 1.961 -1.187 -1.707
C -1.152 0.297 2.495
N -1.433 -2.068 2.800
H -2.029 -1.192 -0.400
C -1.482 0.198 1.147
C -1.140 -0.853 3.272
H -1.858 2.281 0.818
H -1.980 -3.144 1.139
H 3.352 -0.992 -2.776
O -0.153 1.787 -0.112
C -1.490 1.417 0.272
H 1.591 0.721 -3.265
H 3.082 1.489 -2.681
C 2.786 -0.529 -1.969
C 0.334 1.102 -1.151

Vibrational wavenumbers, cm⁻¹: 17, 37, 64, 94, 111, 173, 194, 241, 292, 332, 382, 385, 422, 488, 544, 631, 678, 695, 759, 806, 810, 815, 868, 890, 899, 940, 983, 1004, 1009, 1014, 1038, 1093, 1110, 1123, 1153, 1211, 1238, 1254, 1255, 1303, 1317, 1344, 1374, 1402, 1417, 1436, 1446, 1495, 1498, 1505, 1517, 1532, 1615, 1651, 1794, 3052, 3089, 3092, 3130, 3136, 3153, 3157, 3174, 3176, 3193, 3210
Zero-point energy: 510 kJ/mol
Entropy at 298.15 K (vibrations below 60 cm^-1 counted as 60): 459.5 J/(mol K)
Rotational constants (GHz): 1.523, 0.441, 0.402